# Conformers of CS[C@H](Cl)C[N+](=O)[O-], computed (isolated molecules, atoms numbered as in the SMILES, hydrogens last, ±0.4 kJ/mol)

conformer,shape,energy above the lowest (kJ/mol)
1,C1-S2-C3-Cl4 67°; S2-C3-C5-N6 -56°; C3-C5-N6-O7 -62°,0.0
2,C1-S2-C3-Cl4 -65°; S2-C3-C5-N6 -174°; C3-C5-N6-O7 -137°,0.5
3,C1-S2-C3-Cl4 62°; S2-C3-C5-N6 -172°; C3-C5-N6-O7 -135°,1.6
4,C1-S2-C3-Cl4 -71°; S2-C3-C5-N6 -68°; C3-C5-N6-O7 -52°,1.7
5,C1-S2-C3-Cl4 -161°; S2-C3-C5-N6 -174°; C3-C5-N6-O7 -133°,8.6